**Vibrations, calculated (gas phase, harmonic)**

**F[C@H]1CC[C@H](Cc2ccccc2)C1, C12H15F**

Harmonic vibrations (cm^-1): 30, 46, 62, 70, 134, 210, 267, 342, 374, 411, 418, 428, 484, 580, 611, 629, 711, 725, 768, 798, 824, 854, 858, 865, 906, 926, 937, 960, 986, 1004, 1012, 1018, 1019, 1050, 1072, 1094, 1108, 1129, 1162, 1174, 1198, 1203, 1234, 1246, 1260, 1281, 1308, 1324, 1334, 1344, 1354, 1363, 1367, 1389, 1401, 1475, 1481, 1487, 1492, 1509, 1533, 1632, 1654, 3022, 3026, 3030, 3042, 3070, 3072, 3097, 3108, 3112, 3126, 3168, 3170, 3185, 3194, 3206
Zero-point energy: 637.3 kJ/mol
Entropy at 298.15 K (vibrations below 60 cm^-1 counted as 60): 449.7 J/(mol K)
Rotational constants (GHz): 1.944, 0.376, 0.363

**F[C@H]1CC[C@@H](Cc2ccccc2)C1, C12H15F**

Harmonic vibrations (cm^-1): 24, 34, 57, 85, 190, 215, 275, 346, 383, 411, 417, 425, 488, 571, 611, 629, 702, 712, 767, 818, 828, 836, 859, 877, 896, 928, 952, 978, 987, 1004, 1004, 1016, 1019, 1050, 1070, 1079, 1110, 1127, 1152, 1173, 1198, 1205, 1232, 1237, 1266, 1294, 1313, 1318, 1334, 1349, 1351, 1361, 1373, 1384, 1397, 1477, 1483, 1487, 1492, 1503, 1533, 1632, 1654, 3018, 3028, 3041, 3047, 3060, 3075, 3096, 3112, 3115, 3121, 3165, 3171, 3185, 3195, 3207
Zero-point energy: 637.7 kJ/mol
Entropy at 298.15 K (vibrations below 60 cm^-1 counted as 60): 444.9 J/(mol K)
Rotational constants (GHz): 2.115, 0.370, 0.357

**F[C@H]1CC[C@@H]([SiH3])C1, C5H11FSi**

Harmonic vibrations (cm^-1): 32, 137, 171, 190, 282, 392, 408, 482, 622, 646, 706, 783, 840, 866, 919, 941, 948, 961, 965, 967, 1001, 1030, 1058, 1091, 1147, 1205, 1238, 1272, 1296, 1306, 1346, 1352, 1356, 1390, 1477, 1484, 1504, 2242, 2243, 2246, 3029, 3043, 3048, 3056, 3095, 3108, 3112, 3121
Zero-point energy: 389.7 kJ/mol
Entropy at 298.15 K (vibrations below 60 cm^-1 counted as 60): 366.6 J/(mol K)
Rotational constants (GHz): 3.880, 1.364, 1.230